Relaxed molecules, calculated positions (Å). Atoms in no particular order

| atom | x (Å) | y (Å) | z (Å) |
| --- | --- | --- | --- |
| H1 | 2.089 | 2.344 | 0.358 |
| H2 | -1.824 | -2.032 | -2.566 |
| C3 | -0.076 | -0.935 | -0.957 |
| C4 | 0.825 | -0.257 | 1.313 |
| H5 | 0.801 | 3.375 | -0.260 |
| H6 | 1.501 | 0.468 | 1.760 |
| C7 | -0.936 | -1.585 | -3.008 |
| O8 | -0.153 | -2.077 | -0.569 |
| H9 | -1.173 | -1.112 | -3.953 |
| N10 | 0.499 | 1.347 | -0.573 |
| H11 | 1.327 | -1.222 | 1.259 |
| C12 | 0.450 | 0.175 | -0.078 |
| O13 | -1.117 | 0.812 | 2.358 |
| O14 | -0.440 | -0.535 | -2.171 |
| H15 | -0.101 | -0.706 | 3.198 |
| H16 | -1.060 | -1.191 | 1.799 |
| H17 | -1.586 | 0.999 | 1.542 |
| C18 | -0.411 | -0.410 | 2.198 |
| C19 | 1.007 | 2.438 | 0.248 |
| H20 | -0.180 | -2.354 | -3.138 |
| H21 | 0.558 | 2.458 | 1.240 |

Bonds of each atom but hydrogen, with their lengths:
C3: O8 1.209, C12 1.510, O14 1.329
C4: H6 1.087, H11 1.089, C12 1.504, C18 1.528
C7: H2 1.088, H9 1.083, O14 1.431, H20 1.086
O8: C3 1.209
N10: C12 1.273, C19 1.457
C12: C3 1.510, C4 1.504, N10 1.273
O13: H17 0.960, C18 1.420
O14: C3 1.329, C7 1.431
C18: C4 1.528, O13 1.420, H15 1.088, H16 1.091
C19: H1 1.092, H5 1.086, N10 1.457, H21 1.089

Double bonds: C3=O8, N10=C12

N10=C12 E: C19 and C3 on opposite sides

SMILES: C/N=C(\CCO)C(=O)OC

Atoms in the order of the SMILES: C19, N10, C12, C4, C18, O13, C3, O8, O14, C7

| atom | x (Å) | y (Å) | z (Å) |
| --- | --- | --- | --- |
| C1 | -3.673 | 0.607 | -0.556 |
| F2 | 3.812 | 1.435 | 1.726 |
| Cl3 | -5.472 | -0.790 | 0.893 |
| C4 | -2.390 | 1.064 | -0.827 |
| C5 | -3.875 | -0.218 | 0.546 |
| C6 | 3.510 | 0.222 | 1.296 |
| H7 | -3.005 | -1.231 | 2.218 |
| C8 | -1.546 | -0.121 | 1.082 |
| H9 | -2.221 | 1.705 | -1.682 |
| F10 | 4.552 | -0.581 | 1.539 |
| O11 | 1.548 | -1.278 | -0.487 |
| H12 | -0.714 | -0.411 | 1.713 |
| F13 | 2.496 | -0.242 | 2.034 |
| O14 | 3.215 | 0.302 | -0.009 |
| H15 | 1.041 | -1.073 | -2.474 |
| O16 | 0.605 | 0.607 | -1.519 |
| C17 | 2.878 | -0.936 | -0.651 |
| H18 | 3.483 | -1.731 | -0.223 |
| C19 | 0.682 | -0.777 | -1.488 |
| C20 | -2.824 | -0.587 | 1.371 |
| H21 | 3.124 | -0.765 | -1.696 |
| C22 | 0.071 | 1.192 | -0.327 |
| H23 | -0.279 | -1.240 | -1.269 |
| C24 | -1.317 | 0.709 | -0.011 |
| H25 | 0.736 | 0.992 | 0.511 |
| H26 | 0.073 | 2.261 | -0.527 |
| H27 | -4.509 | 0.885 | -1.180 |

Bonds of each atom but hydrogen, with their lengths:
C1: C4 1.389, C5 1.391, H27 1.080
F2: C6 1.322
Cl3: C5 1.731
C4: C1 1.389, H9 1.082, C24 1.394
C5: C1 1.391, Cl3 1.731, C20 1.386
C6: F2 1.322, F10 1.338, F13 1.337, O14 1.340
C8: H12 1.084, C20 1.391, C24 1.391
F10: C6 1.338
O11: C17 1.383, C19 1.415
F13: C6 1.337
O14: C6 1.340, C17 1.435
O16: C19 1.386, C22 1.431
C17: O11 1.383, O14 1.435, H18 1.087, H21 1.087
C19: O11 1.415, H15 1.090, O16 1.386, H23 1.089
C20: C5 1.386, H7 1.079, C8 1.391
C22: O16 1.431, C24 1.503, H25 1.088, H26 1.088
C24: C4 1.394, C8 1.391, C22 1.503

Aromatic bonds: C1:C4, C1:C5, C4:C24, C5:C20, C8:C20, C8:C24

SMILES: FC(F)(F)OCOCOCc1ccc(Cl)cc1

Atoms in the order of the SMILES: F10, C6, F2, F13, O14, C17, O11, C19, O16, C22, C24, C4, C1, C5, Cl3, C20, C8